## Calculated isomers of C7H11NO2SSi (gas phase, 298.15 K, ±0.02 eV)

isomer: ΔH relative to the lowest isomer listed (eV)
C[S@@](=O)CO[SiH2]c1ccncc1: 0.000
C[Si](C)(C)c1ccc([N+](=O)[O-])s1: 1.585